Calculated reaction enthalpies from bond strengths (isolated molecules, 298.15 K, bond dissociation enthalpies in kcal/mol, ±0.5 kcal/mol)

NC(=O)c1cnc(Cl)o1 + hydrogen bromide (Br) → NBr + O=Cc1cnc(Cl)o1
Broken: N-C in NC(=O)c1cnc(Cl)o1 100.8, Br-H in hydrogen bromide (Br) 87.2
Formed: N-Br in NBr 52.1, C-H in O=Cc1cnc(Cl)o1 91.0
ΔH = 188.0 - 143.1 = 44.9 kcal/mol